## Conformers, calculated (isolated molecules, atoms numbered as in the SMILES, hydrogens last, ±0.4 kJ/mol)

### N#CCc1nccc(-c2ccncc2)n1

conformer: shape | ΔE (kJ/mol)
1: C2-C3-C4-N5 105°; C7-C8-C9-C10 -159° | 0.0
2: C2-C3-C4-N5 88°; C7-C8-C9-C10 -20° | 1.1

### C1C[C@@H]2CC(CO[C@@H]3CCSCOC3)C[C@H]2CCN1

1: C4-C5-C6-O7 66°; C5-C6-O7-C8 -177°; C6-O7-C8-C9 -166° | 0.0
2: C4-C5-C6-O7 -61°; C5-C6-O7-C8 172°; C6-O7-C8-C9 -178° | 6.9
3: C4-C5-C6-O7 -56°; C5-C6-O7-C8 -179°; C6-O7-C8-C9 -174° | 8.6
4: C4-C5-C6-O7 -179°; C5-C6-O7-C8 179°; C6-O7-C8-C9 -80° | 10.7
5: C4-C5-C6-O7 179°; C5-C6-O7-C8 -177°; C6-O7-C8-C9 -68° | 15.7

### C1C[C@@H]2C[C@@H](CO[C@@H]3CCSCOC3)C[C@@H]2CCN1

1: C4-C5-C6-O7 173°; C5-C6-O7-C8 178°; C6-O7-C8-C9 -87° | 0.0
2: C4-C5-C6-O7 -63°; C5-C6-O7-C8 179°; C6-O7-C8-C9 -151° | 0.1
3: C4-C5-C6-O7 58°; C5-C6-O7-C8 -177°; C6-O7-C8-C9 -151° | 0.3
4: C4-C5-C6-O7 -62°; C5-C6-O7-C8 175°; C6-O7-C8-C9 -72° | 2.7
5: C4-C5-C6-O7 -62°; C5-C6-O7-C8 -171°; C6-O7-C8-C9 -67° | 2.8

### CNC(=O)Nc1ccc(C)cc1

1: C1-N2-C3-O4 -9°; N2-C3-N5-C6 -7°; C3-N5-C6-C7 54° | 0.0
2: C1-N2-C3-O4 9°; N2-C3-N5-C6 -180°; C3-N5-C6-C7 169° | 1.3
3: C1-N2-C3-O4 164°; N2-C3-N5-C6 -176°; C3-N5-C6-C7 170° | 5.0
4: C1-N2-C3-O4 -153°; N2-C3-N5-C6 41°; C3-N5-C6-C7 -159° | 13.9

### CP(C)/C(O)=C/C(=O)Cc1ccccc1

1: C1-P2-C4-O5 55°; P2-C4-O5-H22 176°; C4-C6-C7-O8 -1°; C6-C7-C9-C10 42°; C7-C9-C10-C11 69°; hydrogen bond O5-H···O8 1.64 Å | 0.0
2: C1-P2-C4-O5 -46°; P2-C4-O5-H22 -179°; C4-C6-C7-O8 1°; C6-C7-C9-C10 75°; C7-C9-C10-C11 65°; hydrogen bond O5-H···O8 1.67 Å | 1.8
3: C1-P2-C4-O5 -45°; P2-C4-O5-H22 -179°; C4-C6-C7-O8 1°; C6-C7-C9-C10 63°; C7-C9-C10-C11 -113°; hydrogen bond O5-H···O8 1.67 Å | 1.9

### CP(C)/C(O)=C\C(=O)Cc1ccccc1

1: C1-P2-C4-O5 -7°; P2-C4-O5-H22 7°; C4-C6-C7-O8 -8°; C6-C7-C9-C10 73°; C7-C9-C10-C11 66° | 0.0
2: C1-P2-C4-O5 -6°; P2-C4-O5-H22 7°; C4-C6-C7-O8 -11°; C6-C7-C9-C10 61°; C7-C9-C10-C11 69° | 0.3
3: C1-P2-C4-O5 69°; P2-C4-O5-H22 -179°; C4-C6-C7-O8 -177°; C6-C7-C9-C10 71°; C7-C9-C10-C11 -152° | 5.5